Calculated deprotonation enthalpies of CC(C)(Cl)CO (gas phase, 298.15 K, ±0.4 kcal/mol)

ion formed      atom  deprotonation enthalpy (kcal/mol)
CC(C)(Cl)C[O-]  O     366.4